# Conformers, computed (gas phase, atoms numbered as in the SMILES, hydrogens last, machine-learned potential, ±0.4 kJ/mol)

## FC/C=C/Cc1ccccc1

{"conformer": "1", "shape": "F1-C2-C3-C4 119°; C3-C4-C5-C6 1°; C4-C5-C6-C7 87°", "relative_energy_kj_per_mol": 0.00}
{"conformer": "2", "shape": "F1-C2-C3-C4 116°; C3-C4-C5-C6 0°; C4-C5-C6-C7 83°", "relative_energy_kj_per_mol": 0.11}
{"conformer": "3", "shape": "F1-C2-C3-C4 -123°; C3-C4-C5-C6 -122°; C4-C5-C6-C7 -125°", "relative_energy_kj_per_mol": 0.25}
{"conformer": "4", "shape": "F1-C2-C3-C4 2°; C3-C4-C5-C6 -119°; C4-C5-C6-C7 82°", "relative_energy_kj_per_mol": 3.00}

## FCC/C=C/Cc1ccccc1

{"conformer": "1", "shape": "F1-C2-C3-C4 176°; C2-C3-C4-C5 116°; C4-C5-C6-C7 3°; C5-C6-C7-C8 89°", "relative_energy_kj_per_mol": 0.00}
{"conformer": "2", "shape": "F1-C2-C3-C4 62°; C2-C3-C4-C5 120°; C4-C5-C6-C7 120°; C5-C6-C7-C8 99°", "relative_energy_kj_per_mol": 0.63}
{"conformer": "3", "shape": "F1-C2-C3-C4 -62°; C2-C3-C4-C5 115°; C4-C5-C6-C7 118°; C5-C6-C7-C8 -40°", "relative_energy_kj_per_mol": 0.70}
{"conformer": "4", "shape": "F1-C2-C3-C4 -63°; C2-C3-C4-C5 118°; C4-C5-C6-C7 120°; C5-C6-C7-C8 141°", "relative_energy_kj_per_mol": 0.77}
{"conformer": "5", "shape": "F1-C2-C3-C4 -62°; C2-C3-C4-C5 -120°; C4-C5-C6-C7 119°; C5-C6-C7-C8 101°", "relative_energy_kj_per_mol": 1.12}